Reaction enthalpies from bond strengths (calculated, gas phase, 298.15 K, bond dissociation enthalpies in kcal/mol, machine-learned potential, ±0.5 kcal/mol)

COc1ccc(CO)o1 + N -> NO + COc1ccc(C)o1
Broken: O-C in COc1ccc(CO)o1 76.8, N-H in N 107.2
Formed: O-N in NO 63.6, C-H in COc1ccc(C)o1 85.6
ΔH = 184.0 - 149.2 = 34.8 kcal/mol

CS(=O)(=O)c1ccc(C#N)o1 + OO -> CS(=O)(=O)O + N#Cc1ccc(O)o1
Broken: S-C in CS(=O)(=O)c1ccc(C#N)o1 84.5, O-O in OO 50.1
Formed: S-O in CS(=O)(=O)O 90.4, C-O in N#Cc1ccc(O)o1 119.6
ΔH = 134.6 - 210.0 = -75.4 kcal/mol